## Conformers of CCOc1c(NC(C)=O)cnn1[C@@H](NC(C)=O)C(=O)c1csnn1, computed (isolated molecules, atoms numbered as in the SMILES, hydrogens last, ±0.4 kJ/mol)

conformer,shape,relative energy (kJ/mol)
1,C1-C2-O3-C4 170°; C2-O3-C4-C5 82°; C4-C5-N6-C7 -174°; C5-N6-C7-C8 -179°; N11-N12-C13-N14 -76°,0.00
2,C1-C2-O3-C4 178°; C2-O3-C4-C5 -89°; C4-C5-N6-C7 175°; C5-N6-C7-C8 178°; N11-N12-C13-N14 -55°,18.31
3,C1-C2-O3-C4 60°; C2-O3-C4-C5 37°; C4-C5-N6-C7 61°; C5-N6-C7-C8 176°; N11-N12-C13-N14 -60°; hydrogen bond N14-H···N24 2.06 Å,20.54
4,C1-C2-O3-C4 -180°; C2-O3-C4-C5 -88°; C4-C5-N6-C7 175°; C5-N6-C7-C8 -179°; N11-N12-C13-N14 -44°,28.71
5,C1-C2-O3-C4 170°; C2-O3-C4-C5 77°; C4-C5-N6-C7 -168°; C5-N6-C7-C8 -179°; N11-N12-C13-N14 141°,28.95